**Bonds broken and formed, calculated (isolated molecules, 298.15 K, bond dissociation enthalpies in kJ/mol, from a machine-learned potential, ±2 kJ/mol)**

C#Cc1ccccc1C + CCl (chloromethane) -> CC (ethane) + C#Cc1ccccc1Cl; broken C-C in C#Cc1ccccc1C 441, C-Cl in CCl (chloromethane) 350; formed C-C in CC (ethane) 377, C-Cl in C#Cc1ccccc1Cl 406; ΔH 791 - 783 = 8 kJ/mol